**Computed enthalpies of isomers (isolated molecules, 298.15 K)**

C5H12N2O5S (±0.01 eV)

isomer: relative enthalpy (eV)
NS(=O)(=O)[C@H]1[C@@H](O)[C@H]1OCCNO: 0.000
NS(=O)(=O)[C@H]1[C@H](O)[C@H]1OCCNO: 0.157
NS(=O)(=O)[C@H]1[C@@H](O)[C@@H]1OCCNO: 0.030
NS(=O)(=O)[C@H]1[C@H](O)[C@@H]1OCCNO: 0.129

C6H13NOS (±0.008 eV)

C/C(=C\N(C)C)[S@](C)=O: 0.000
C/C(=C/N(C)C)[S@](C)=O: 0.118

C13H11NO4 (±0.03 eV)

COC(=O)COC(=O)/C=C/c1ccc(C#N)cc1: 1.148
CC(=O)OCC(=O)/C=C(\O)c1ccc(C#N)cc1: 0.802
CC(=O)Oc1ccc2ccc(OC(C)=O)nc2c1: 0.000
O=[N+]([O-])c1ccc(/C=C\OCc2ccco2)cc1: 5.036

C13H15ClO (±0.011 eV)

COC/C=C/[C@H]1C[C@@H]1c1ccc(Cl)cc1: 0.018
COC/C=C/[C@H]1C[C@H]1c1ccc(Cl)cc1: 0.000
COC/C=C\[C@H]1C[C@@H]1c1ccc(Cl)cc1: 0.064
COC/C=C\[C@H]1C[C@H]1c1ccc(Cl)cc1: 0.098